**Electron affinities of radicals (computed, gas phase, 298.15 K, machine-learned potential, ±0.6 kcal/mol)**

{"radical": "CC(C)OC(=O)[CH]c1ccccc1", "anion": "CC(C)OC(=O)[CH-]c1ccccc1", "electron_affinity_kcal_per_mol": 45.7}